Ge8 clusters (from a machine-learned potential, ±0.5 kcal/mol), calculated:

isomer	shape	relative energy (kcal/mol)
A	compact	0
B	compact	2
C	compact	6
D	compact	7
E	compact	8
F	long	13

Isomer A (Å):
8
Ge8
Ge      3.165      1.285      0.357
Ge      0.390      0.927      1.918
Ge      1.469     -0.311     -1.858
Ge     -0.598     -0.611     -0.105
Ge      2.016     -0.859      0.719
Ge     -1.473      1.888      0.235
Ge      0.972      1.902     -0.481
Ge     -0.801      1.108     -2.132

Isomer B (Å):
Ge 0.120 1.203 0.088
Ge -0.982 0.049 2.270
Ge -2.034 -1.027 -1.946
Ge -0.123 0.449 -2.403
Ge -1.993 2.029 -1.355
Ge -2.516 0.078 0.353
Ge -1.617 2.433 1.318
Ge -0.300 -1.405 0.067

Isomer C (Å):
Ge 2.994 -1.773 -0.926
Ge -0.005 0.737 2.154
Ge 1.064 -0.502 -1.730
Ge -0.904 -0.767 0.099
Ge 1.697 -0.635 0.810
Ge -1.673 1.705 0.420
Ge 0.858 1.719 -0.210
Ge -1.036 0.953 -1.980

Ge9 clusters (±0.05 eV):

isomer,shape,relative energy (eV)
A,round,0.0
B,compact,0.0
C,compact,0.5
D,compact,0.7

Isomer A (Å):
9
Ge9
Ge      0.935      0.158      1.808
Ge     -1.695      2.441     -1.651
Ge      0.328     -1.102     -0.263
Ge     -1.973     -0.094     -1.160
Ge     -0.699      1.560      0.483
Ge      2.108      0.981     -0.241
Ge      2.027     -0.734     -2.059
Ge      0.757      3.111     -1.110
Ge      0.134      0.900     -2.435

Isomer B (Å):
Ge (0.09, -0.86, 0.33); Ge (-0.06, 1.65, 0.67); Ge (-0.17, 0.09, 2.67); Ge (-2.41, 0.46, 1.23); Ge (-2.62, -1.74, -0.51); Ge (-0.49, -3.31, -0.01); Ge (-1.74, -2.05, 2.05); Ge (-1.57, 0.62, -1.35); Ge (-0.39, -1.73, -2.01)

Isomer C (Å):
Ge 0.666 1.036 1.597
Ge 1.478 3.229 -0.200
Ge -0.031 -1.004 -0.542
Ge -1.840 0.107 -1.994
Ge -0.533 3.217 1.385
Ge 2.092 0.856 -0.441
Ge 2.209 -1.163 -1.825
Ge -0.650 1.824 -0.669
Ge 0.493 0.385 -2.793

K16 clusters (±0.5 kcal/mol):

isomer,shape,neighbours per atom,mean bond (Å),relative energy (kcal/mol)
A,round,6.0,4.56,0
B,round,6.1,4.55,1
C,compact,6.1,4.53,2

Isomer A (Å):
K (-1.45, -1.17, 5.16); K (-5.23, 1.84, -0.15); K (-0.86, -3.47, -3.04); K (2.17, 2.92, -1.16); K (2.54, -4.19, -0.48); K (-1.68, -4.48, 1.56); K (-1.83, 1.12, -3.31); K (-0.71, -0.41, 0.56); K (2.49, -0.76, -3.44); K (2.27, -2.58, 3.54); K (-5.13, -1.55, 2.87); K (-1.65, 4.22, 0.36); K (1.37, 2.12, 3.39); K (-3.39, 2.48, 3.90); K (4.45, -0.27, 0.61); K (-4.63, -2.26, -1.37)

Isomer B (Å):
K 3.591 -0.487 0.100
K -0.418 2.397 5.574
K -1.050 0.600 1.383
K -1.028 -2.116 5.020
K -5.576 2.057 0.458
K -4.477 0.910 4.571
K -4.272 -2.251 1.240
K 2.955 0.058 4.366
K 0.879 1.219 -2.745
K -2.123 4.129 -1.531
K -0.057 -2.994 -1.164
K -2.807 4.738 2.768
K -3.349 -0.093 -2.686
K 2.369 -3.879 2.563
K -1.567 -5.570 2.204
K 1.718 3.778 1.441

Isomer C (Å):
16
K16
K      -2.827      2.025     -2.775
K       3.491      4.563     -0.467
K      -0.837      1.017      4.472
K       1.806      1.429     -3.328
K       0.012      5.415     -3.050
K      -4.389      1.647      1.598
K      -3.274     -2.476      3.201
K       5.685      0.845     -1.370
K      -0.597     -0.260      0.218
K      -0.537      4.080      1.142
K      -4.501     -1.954     -1.221
K      -0.881     -2.138     -3.839
K      -1.088     -4.713     -0.198
K       3.113      1.148      2.241
K       2.888     -2.563     -1.069
K       1.264     -2.909      3.280

P6 clusters (machine-learned potential, ±0.5 kcal/mol):

isomer,shape,neighbours per atom,mean bond (Å),relative energy (kcal/mol)
A,compact,2.7,2.19,0
B,round,3.0,2.24,5
C,compact,2.7,2.21,15
D,compact,2.3,2.16,17
E,long,2.7,2.18,21
F,long,2.3,2.16,22
G,long,3.0,2.22,24

Isomer A (Å):
atom,x,y,z
P,0.652,0.407,2.082
P,-1.299,-0.472,-0.290
P,-1.360,1.160,2.662
P,0.693,0.465,-0.125
P,-2.589,0.607,1.169
P,0.283,-1.431,0.915

Isomer B (Å):
P (2.07, 1.81, 0.34); P (-0.58, 2.95, -1.00); P (0.56, 1.71, -2.46); P (1.03, 0.21, -0.81); P (-0.11, 1.45, 0.65); P (1.60, 3.31, -1.30)

Isomer C (Å):
P 0.801 0.976 0.763
P -1.059 0.938 1.745
P -3.263 0.470 -0.511
P -1.802 -0.814 0.291
P -0.663 2.254 -0.045
P -1.404 0.503 -1.498

S8 clusters (±0.5 kcal/mol):

| isomer | shape | neighbours per atom | mean bond (Å) | relative energy (kcal/mol) |
| --- | --- | --- | --- | --- |
| A | flattened | 2.0 | 2.05 | 0 |
| B | flattened | 2.0 | 2.05 | 9 |
| C | compact | 2.0 | 2.10 | 15 |
| D | compact | 1.8 | 2.04 | 16 |
| E | compact | 2.0 | 2.08 | 24 |

Isomer A (Å):
S -2.845 -3.312 1.383
S -2.269 -0.060 1.484
S -1.075 -4.313 1.165
S -0.260 0.285 1.308
S -2.517 -1.730 2.638
S -0.230 -3.715 -0.599
S 1.182 -2.299 -0.169
S 0.347 -0.461 -0.498

Isomer B (Å):
8
S8
S      -0.808      1.661     -0.567
S       0.422      2.539     -2.022
S      -0.304     -1.479     -0.102
S       0.422      0.367      0.421
S       0.539      0.029     -4.269
S       0.544     -2.161     -1.842
S      -0.664     -1.385     -3.292
S       1.523      1.026     -2.803

Isomer C (Å):
S -2.884 -1.243 -0.985
S 0.349 -3.233 0.073
S -2.003 -0.949 -2.683
S -2.779 -3.477 -0.672
S 0.334 -3.969 -1.717
S 0.242 -0.998 -0.237
S -1.856 -4.143 -2.236
S 0.187 -0.777 -2.158

Zn9 clusters (from a machine-learned potential, ±0.5 kcal/mol):

| isomer | shape | relative energy (kcal/mol) |
| --- | --- | --- |
| A | round | 0 |
| B | compact | 7 |
| C | compact | 11 |
| D | compact | 11 |

Isomer A (Å):
Zn (-1.48, 1.28, -3.40); Zn (1.62, 0.90, -0.36); Zn (-0.51, 2.28, -1.04); Zn (0.07, -0.71, -4.14); Zn (-1.64, -1.30, -2.24); Zn (1.23, 1.31, -2.93); Zn (-2.70, 0.83, -1.12); Zn (-0.67, -0.29, 0.13); Zn (1.07, -1.25, -1.77)

Isomer B (Å):
Zn -2.865 1.719 1.781
Zn -0.327 2.044 2.186
Zn 0.044 -0.080 -1.004
Zn -1.446 -0.405 2.596
Zn -2.675 -0.439 0.145
Zn -1.251 2.211 -0.291
Zn -2.235 0.606 -2.106
Zn 1.045 -0.200 1.456
Zn -0.569 -2.061 0.670

Isomer C (Å):
Zn (-4.21, 1.03, 2.01); Zn (-0.26, 0.78, 2.27); Zn (-0.23, -0.97, 0.14); Zn (-2.15, 1.52, 0.42); Zn (-4.07, -0.09, -0.48); Zn (0.35, 1.52, -0.23); Zn (-2.65, -1.02, 1.81); Zn (-1.07, -3.04, 1.55); Zn (-2.38, -2.28, -0.73)